## Calculated isomers (gas phase, 298.15 K, ±1 kJ/mol)

### C11H11NO3

isomer,enthalpy above the lowest of these (kJ/mol)
Nc1ccc(C(=O)/C=C\[C@H](O)C=O)cc1,0.0
Nc1ccc(C(=O)/C=C/[C@H](O)C=O)cc1,3.0

### C9H10FN

isomer,enthalpy above the lowest of these (kJ/mol)
F/C=N\CCc1ccccc1,0.0
F/C=N/CCc1ccccc1,0.2